Distorted molecules, calculated positions (Å), displacements from the relaxed shape (Å), forces (eV/Å, ±0.009) and work on the way back, half of force times distance (eV). Atoms in the order of the SMILES, hydrogens last

C[S@@](=O)c1cccc(/C=C/F)c1

21
positions, displacements, forces, work
C -0.04 3.23 0.56 0.00 0.00 0.00 -0.01 0.01 0.01 0.00
S -1.40 2.10 0.89 0.00 0.00 0.00 -0.02 -0.01 -0.04 0.00
O -2.25 2.10 -0.32 0.00 0.00 0.00 -0.02 0.02 -0.01 0.00
C -0.42 0.60 0.83 0.00 0.00 0.00 -0.30 0.35 -0.12 0.00
C 0.41 0.26 1.89 0.00 0.00 0.00 -1.55 1.88 -0.64 0.00
C 1.06 -0.90 1.74 -0.07 0.03 -0.08 4.16 -1.90 5.09 0.38
C 1.00 -1.76 0.71 0.00 0.00 0.00 -0.77 -0.78 -2.17 0.00
C 0.16 -1.42 -0.35 0.00 0.00 0.00 -0.10 -0.24 -0.41 0.00
C 0.06 -2.31 -1.51 0.00 0.00 0.00 -0.03 0.05 -0.01 0.00
C -0.41 -1.95 -2.69 0.00 0.00 0.00 -0.01 -0.03 -0.01 0.00
F -0.47 -2.82 -3.71 0.00 0.00 0.00 0.01 0.01 0.00 0.00
C -0.57 -0.22 -0.27 0.00 0.00 0.00 -0.01 0.03 0.00 0.00
H -0.47 4.23 0.53 0.00 0.00 0.00 0.01 -0.01 0.00 0.00
H 0.39 2.96 -0.41 0.00 0.00 0.00 0.00 0.00 -0.01 0.00
H 0.69 3.15 1.35 0.00 0.00 0.00 0.01 0.00 0.01 0.00
H 0.49 0.90 2.76 0.00 0.00 0.00 0.12 -0.18 0.01 0.00
H 1.78 -1.22 2.63 0.00 0.00 0.00 -1.52 0.68 -1.90 0.00
H 1.56 -2.68 0.66 0.00 0.00 0.00 0.02 0.12 0.18 0.00
H 0.42 -3.33 -1.39 0.00 0.00 0.00 0.01 -0.01 0.00 0.00
H -0.77 -0.96 -2.97 0.00 0.00 0.00 -0.01 0.01 -0.01 0.00
H -1.28 0.07 -1.03 0.00 0.00 0.00 0.01 0.00 0.02 0.00

Sum of the work: 0.38 eV. Energy above the relaxed shape: 0.39 eV

COC(=O)/C=C\c1cccc(CC#N)c1

26
positions, displacements, forces, work
C -2.53 -4.14 0.41 -0.01 -0.08 0.18 5.35 7.19 -5.93 0.85
O -2.92 -2.64 0.75 -0.14 0.12 -0.03 4.18 -2.63 -0.04 0.45
C -1.59 -1.85 0.42 0.26 -0.01 -0.08 -11.46 1.84 5.65 1.73
O -0.83 -2.23 -0.26 0.04 -0.13 -0.10 8.07 -3.94 -5.94 -0.71
C -2.00 -0.63 0.99 0.24 -0.07 -0.13 -6.31 4.03 4.23 1.17
C -1.71 0.70 1.15 -0.08 0.06 0.02 6.49 -6.83 -6.44 0.53
C -0.48 1.08 0.49 -0.09 -0.12 -0.08 -1.40 9.65 4.49 0.70
C -0.12 2.52 0.89 0.02 -0.03 0.03 0.22 -3.82 -0.70 -0.05
C 1.30 3.01 0.57 0.30 -0.17 0.18 -9.36 6.84 4.46 1.58
C 1.98 2.53 -0.39 0.06 0.06 -0.02 -6.25 -11.03 0.14 0.52
C 1.56 0.92 -0.76 -0.13 -0.22 -0.09 1.85 7.33 2.09 1.02
C 2.61 0.25 -1.52 -0.03 -0.07 0.00 0.76 5.04 -4.52 0.19
C 4.08 0.87 -1.73 0.14 -0.10 0.01 -3.85 -0.60 1.02 0.23
N 5.07 1.45 -1.79 0.12 -0.05 0.11 0.59 0.07 -0.20 -0.02
C 0.42 0.42 -0.22 -0.12 -0.08 -0.02 3.31 1.40 -1.67 0.24
H -1.49 -4.48 0.55 0.09 -0.03 -0.06 -1.05 0.27 1.32 0.09
H -2.40 -3.94 -0.80 0.08 0.07 0.05 -0.59 -1.13 2.54 0.00
H -3.33 -4.64 0.50 0.02 0.04 -0.05 -5.18 -3.92 1.42 0.17
H -3.25 -0.49 1.57 -0.08 0.14 -0.08 3.61 -2.14 -1.71 0.23
H -2.27 1.16 1.78 -0.08 -0.23 0.10 -3.39 4.13 3.75 0.15
H -1.01 3.03 1.46 -0.15 -0.07 0.00 2.54 -0.38 -0.99 0.18
H 1.09 4.25 0.75 -0.09 0.03 0.12 2.06 -3.08 -0.16 0.15
H 2.69 2.90 -0.80 -0.13 -0.06 -0.07 8.20 4.01 -4.74 0.49
H 2.75 -0.59 -1.07 -0.07 0.06 -0.01 1.05 -6.07 2.01 0.23
H 2.12 0.22 -2.53 -0.08 0.09 -0.03 1.12 -0.83 0.53 0.09
H 0.40 -0.55 -0.20 0.03 -0.01 0.23 -0.55 -5.40 -0.62 0.05

Sum of the work: 10.24 eV. Energy above the relaxed shape: 11.14 eV

C=C[C@@H](S/C=C/Cl)C(C)(C)C

26
positions, displacements, forces, work
C -1.28 1.34 -1.99 -0.02 0.04 -0.01 1.60 -1.55 2.24 0.06
C -1.24 0.42 -0.97 -0.01 0.00 0.01 0.74 0.99 -1.16 0.01
C -0.01 0.17 -0.14 0.02 -0.02 -0.02 -0.97 0.77 0.27 0.02
S -0.42 0.77 1.56 0.00 -0.02 -0.02 0.01 0.04 0.44 0.00
C -0.58 2.50 1.28 0.01 0.00 0.04 -1.66 -1.60 -2.70 0.06
C -0.05 3.37 2.08 -0.01 -0.04 0.03 -0.24 2.52 -0.29 0.05
Cl -0.31 5.10 1.81 0.02 0.00 -0.02 0.15 -0.74 0.26 0.00
C 0.46 -1.29 -0.07 0.01 -0.01 -0.01 -0.36 0.24 0.18 0.00
C -0.61 -2.21 0.56 0.00 -0.01 0.01 0.15 0.74 -0.25 0.00
C 1.74 -1.35 0.76 0.00 0.02 0.01 -0.15 -2.58 -1.10 0.03
C 0.74 -1.70 -1.53 0.00 0.03 -0.03 -0.58 -0.85 1.38 0.03
H -2.13 1.45 -2.56 0.02 -0.01 0.01 -1.55 0.37 -1.00 0.02
H -0.39 1.90 -2.24 -0.01 0.01 -0.01 -0.14 -0.03 0.02 0.00
H -2.12 -0.16 -0.71 0.00 -0.02 0.03 -0.13 0.03 -0.07 0.00
H 0.80 0.81 -0.47 0.00 0.01 0.01 0.14 -0.08 -0.24 0.00
H -1.22 2.78 0.39 -0.01 -0.01 -0.02 0.83 -0.15 1.17 0.02
H 0.57 3.14 2.88 -0.03 -0.03 0.00 0.95 -0.24 1.31 0.01
H -0.24 -3.22 0.53 -0.01 0.01 -0.03 -0.09 -0.26 0.07 0.00
H -1.53 -2.14 -0.02 0.00 0.06 0.01 0.00 -0.25 0.06 0.01
H -0.84 -1.92 1.59 0.01 0.00 0.02 0.18 -0.14 -0.30 0.00
H 1.60 -1.12 1.78 0.02 -0.01 -0.01 -0.32 0.40 1.13 0.01
H 2.15 -2.41 0.73 0.03 -0.02 0.02 -0.42 1.14 0.00 0.02
H 2.46 -0.71 0.34 -0.04 0.00 -0.01 1.06 0.86 -0.44 0.02
H -0.17 -1.69 -2.13 -0.01 0.02 -0.02 -0.06 0.02 -0.08 0.00
H 1.12 -2.71 -1.46 -0.02 0.03 0.03 0.17 -0.26 -0.41 0.01
H 1.47 -1.07 -1.96 -0.01 0.01 0.00 0.70 0.58 -0.49 0.00

Sum of the work: 0.40 eV. Energy above the relaxed shape: 0.40 eV